# Geometry (computed, isolated molecules, Å, at the energy minimum)

## O=C(N[C@@H]1CN[C@@H](/C=N\O)[C@H]2CCSCN[C@@H]21)c1ccccc1, C16H22N4O2S

45
O=C(N[C@@H]1CN[C@@H](/C=N\O)[C@H]2CCSCN[C@@H]21)c1ccccc1 C16H22N4O2S
H 4.776 0.792 -1.025
C -1.102 0.052 -3.187
H -1.401 0.979 2.924
N -0.519 0.918 -2.213
H 1.950 -1.547 1.176
C 3.261 -0.253 0.050
C -2.806 -0.874 -0.962
H 0.394 2.557 -0.487
C 2.220 0.705 -0.441
N -4.138 1.290 2.193
C 2.968 -1.340 0.872
C -2.145 0.163 1.223
C 5.586 -0.897 0.048
S -0.967 -1.756 -2.903
H 6.603 -0.725 -0.275
H -3.803 1.393 0.256
H 0.126 2.507 1.996
N 1.081 0.762 0.283
O 2.401 1.387 -1.443
C -1.088 1.051 -0.885
H -1.435 2.770 1.204
H -3.560 -1.237 -0.257
C 5.291 -1.977 0.874
H 3.744 -3.049 1.907
H -3.234 -2.403 -2.412
C 4.574 -0.043 -0.370
H 0.488 0.830 -2.187
H -3.320 -0.138 -1.584
C -0.626 2.046 1.358
H -2.151 0.297 -3.352
C -3.415 0.992 1.184
H -0.580 0.200 -4.130
C 3.980 -2.201 1.280
C -2.388 -2.064 -1.815
O -3.603 0.746 3.378
H 6.077 -2.646 1.193
H -0.849 -0.928 -0.071
C -0.013 1.681 0.016
H -4.253 1.011 4.032
C -1.661 -0.207 -0.190
H -2.083 -2.890 -1.172
H -1.909 1.779 -0.947
H -2.394 -0.763 1.746
N -1.072 0.805 1.985
H 0.990 0.227 1.130

Rotational constants (GHz): 0.329, 0.158, 0.131

## COCC[P@@H]C1CC1, C6H13OP

21
COCC[P@@H]C1CC1 C6H13OP
H -2.979 2.288 0.147
H -3.588 -0.369 1.619
C 0.320 -0.862 0.190
O 2.424 -0.140 -0.632
C -3.085 0.189 0.845
H -3.322 2.112 1.928
H 3.162 -0.345 -2.556
C 3.503 -0.333 -1.516
H -3.242 -0.176 -0.160
H 0.684 -0.910 1.217
H 4.021 -1.274 -1.306
P -0.491 0.764 -0.159
C 1.448 -1.150 -0.775
H 0.467 1.597 0.456
H -0.452 -1.626 0.071
H -1.376 0.598 2.182
H 4.191 0.495 -1.374
C -1.727 0.764 1.171
H 1.894 -2.131 -0.569
H 1.074 -1.160 -1.807
C -2.927 1.666 1.028

Rotational constants (GHz): 6.031, 0.654, 0.621

## C=C[C@@H](S/C=C/OC(C)=O)[N+](=O)[O-], C7H9NO4S

22
C=C[C@@H](S/C=C/OC(C)=O)[N+](=O)[O-] C7H9NO4S
N 2.757 0.882 1.872
C -2.982 0.132 -1.418
H 2.024 -3.256 0.599
C 0.156 1.198 -0.122
H -4.591 1.400 -0.869
C -4.373 0.335 -0.911
H 3.652 0.026 0.204
O -2.085 0.747 -0.582
C -0.760 0.659 -0.925
O -2.658 -0.469 -2.402
O 3.856 1.315 2.166
O 1.739 1.004 2.537
S 1.827 1.231 -0.649
H -0.112 1.683 0.806
H 3.546 -2.353 0.067
C 2.541 -2.318 0.464
C 2.632 0.144 0.558
H -4.454 -0.059 0.099
H -0.545 0.157 -1.856
H 0.948 -1.125 1.166
C 1.952 -1.163 0.768
H -5.072 -0.167 -1.570

Rotational constants (GHz): 1.366, 0.301, 0.287

## C=C[C@@H](S/C=C\OC(C)=O)[N+](=O)[O-], C7H9NO4S

22
C=C[C@@H](S/C=C\OC(C)=O)[N+](=O)[O-] C7H9NO4S
C 1.772 0.585 1.793
H 2.757 -0.351 3.406
C -1.498 0.020 -2.404
H 0.827 -1.263 2.356
H -0.668 -1.918 -2.410
S -0.972 0.159 1.918
C -1.319 1.364 -0.501
O -1.497 0.124 -1.030
H 3.457 1.265 2.849
O -1.443 0.970 -3.128
C 0.712 -0.447 1.645
O 0.325 -2.236 0.190
H -2.420 -1.888 -2.320
C 2.712 0.493 2.731
C -1.559 -1.419 -2.790
H -1.616 -1.503 -3.869
H -0.939 2.514 1.191
C -1.058 1.515 0.799
O 1.296 -0.479 -0.629
H 1.730 1.424 1.113
H -1.390 2.188 -1.196
N 0.792 -1.115 0.283

Rotational constants (GHz): 1.187, 0.494, 0.438